Computed bond strengths (isolated molecules, 298.15 K, machine-learned potential, ±2 kJ/mol)

C#CCC=CC(=O)CC(F)(F)F

bond: radicals formed; bond dissociation enthalpy (kJ/mol)
C-C: [C]#C + [CH2]C=CC(=O)CC(F)(F)F; 447
C-C: C#C[CH2] + [CH]=CC(=O)CC(F)(F)F; 378
C-C: [CH]=CCC#C + O=[C]CC(F)(F)F; 410
C-C: C#CCC=C[C]=O + [CH2]C(F)(F)F; 347
C-C: C#CCC=CC([CH2])=O + F[C](F)F; 382
C-F: C#CCC=CC(=O)C[C](F)F + [F] (fluorine atom); 529
C-H: [C]#CCC=CC(=O)CC(F)(F)F + [H] (hydrogen atom); 559
C-H: C#C[CH]C=CC(=O)CC(F)(F)F + [H] (hydrogen atom); 321
C-H: C#CC[C]=CC(=O)CC(F)(F)F + [H] (hydrogen atom); 464
C-H: C#CCC=[C]C(=O)CC(F)(F)F + [H] (hydrogen atom); 460
C-H: C#CCC=CC(=O)[CH]C(F)(F)F + [H] (hydrogen atom); 418

CC(=O)NN(C(=O)O)N(C)C

C-C: [CH3] (methyl radical) + CN(C)N(N[C]=O)C(=O)O; 375
C-N: C[C]=O (acetyl radical) + CN(C)N([NH])C(=O)O; 311
N-N: CC([NH])=O + CN(C)[N]C(=O)O; 245
C-N: CC(=O)N[N]N(C)C + O=[C]O; 305
C-O: CC(=O)NN([C]=O)N(C)C + [OH] (hydroxyl radical); 463
N-N: CC(=O)N[N]C(=O)O + C[N]C; 196
C-N: C[N]N(NC(C)=O)C(=O)O + [CH3] (methyl radical); 282
C-H: [CH2]C(=O)NN(C(=O)O)N(C)C + [H] (hydrogen atom); 415
N-H: CC(=O)[N]N(C(=O)O)N(C)C + [H] (hydrogen atom); 389
O-H: CC(=O)NN(C([O])=O)N(C)C + [H] (hydrogen atom); 456
C-H: [CH2]N(C)N(NC(C)=O)C(=O)O + [H] (hydrogen atom); 409